# Conformers, computed (isolated molecules, atoms numbered as in the SMILES, hydrogens last, ±0.1 kcal/mol)

## CC(=O)N(CN)[C@H]1C[C@H]1Sc1cnccn1

| conformer | shape | energy above the lowest (kcal/mol) |
| --- | --- | --- |
| 1 | C1-C2-N4-C5 172°; C2-N4-C5-N6 75°; N4-C5-N6-H22 52°; C2-N4-C7-C8 -155°; C8-C9-S10-C11 170° | 0.00 |
| 2 | C1-C2-N4-C5 176°; C2-N4-C5-N6 75°; N4-C5-N6-H22 53°; C2-N4-C7-C8 -152°; C8-C9-S10-C11 -82° | 0.08 |
| 3 | C1-C2-N4-C5 -170°; C2-N4-C5-N6 65°; N4-C5-N6-H22 60°; C2-N4-C7-C8 65°; C8-C9-S10-C11 171° | 0.22 |
| 4 | C1-C2-N4-C5 176°; C2-N4-C5-N6 -83°; N4-C5-N6-H22 -57°; C2-N4-C7-C8 172°; C8-C9-S10-C11 149° | 0.60 |
| 5 | C1-C2-N4-C5 -7°; C2-N4-C5-N6 -100°; N4-C5-N6-H22 58°; C2-N4-C7-C8 -174°; C8-C9-S10-C11 139° | 1.28 |

## CN[C@H]1C[C@H](C#N)Nc2cnccc21

| conformer | shape | energy above the lowest (kcal/mol) |
| --- | --- | --- |
| 1 | C1-N2-C3-C4 83° | 0.00 |
| 2 | C1-N2-C3-C4 65° | 0.79 |
| 3 | C1-N2-C3-C4 176° | 1.04 |
| 4 | C1-N2-C3-C4 -55° | 1.18 |
| 5 | C1-N2-C3-C4 80° | 1.34 |